## Reaction enthalpies from bond strengths, calculated (gas phase, 298.15 K, bond dissociation enthalpies in kJ/mol, ±1.9 kJ/mol)

N=C(O)CBr + water (O) -> ON=C(O)CBr + hydrogen ([H][H])
Broken: N-H in N=C(O)CBr 427.5, O-H in water (O) 496.4
Formed: N-O in ON=C(O)CBr 272.5, H-H in hydrogen ([H][H]) 435.4
ΔH = 923.9 - 707.9 = 216.0 kJ/mol

CSC=CCC(F)F + bromine (BrBr) -> CSC=CCBr + FC(F)Br
Broken: C-C in CSC=CCC(F)F 327.9, Br-Br in bromine (BrBr) 192.5
Formed: C-Br in CSC=CCBr 222.3, C-Br in FC(F)Br 292.7
ΔH = 520.4 - 515.0 = 5.4 kJ/mol